Electron affinities of radicals, computed (gas phase, 298.15 K, ±0.5 kcal/mol)

radical,anion,electron affinity (kcal/mol)
CN(C)C1CC[N]1,CN(C)C1CC[N-]1,19.5
NCC([O])O,NCC([O-])O,57.0
N#C[CH]S(=O)(=O)NCCN,N#C[CH-]S(=O)(=O)NCCN,71.4
N#CCS(=O)(=O)[N]CCN,N#CCS(=O)(=O)[N-]CCN,85.8
[O]P(=O)(O)C1CCCCC1,O=P([O-])(O)C1CCCCC1,96.5